Bonds broken and formed, calculated (isolated molecules, 298.15 K, bond dissociation enthalpies in kJ/mol, ±2 kJ/mol)

O=C(O)Oc1nnns1 + CCl → COC(=O)Oc1nnns1 + Cl: ΔH 7 kJ/mol
  broken: O-H in O=C(O)Oc1nnns1 475, C-Cl in CCl 350
  formed: O-C in COC(=O)Oc1nnns1 387, H-Cl in Cl 431